# Electron affinities of radicals, computed (gas phase, 298.15 K, ±0.03 eV)

radical: anion; electron affinity (eV)
CO[CH]C(=O)ON=Cc1ccc(OC)cc1: CO[CH-]C(=O)ON=Cc1ccc(OC)cc1; 1.584
[CH2]C(=O)NC1CCC(NC(C)=O)CC1: [CH2-]C(=O)NC1CCC(NC(C)=O)CC1; 1.673
COCC(OC)(OC)c1ccc([NH])cc1: COCC(OC)(OC)c1ccc([NH-])cc1; 1.824
CC(=O)[N]C1CCC(NC(C)=O)CC1: CC(=O)[N-]C1CCC(NC(C)=O)CC1; 2.909